Computed effects of one substituent (isolated molecules, 298.15 K, from a machine-learned potential, ±0.5 kcal/mol)

Bond dissociation enthalpy:

substituent: molecule | product | bond dissociation enthalpy (kcal/mol)
dihydroxyboryl: OB(O)C(Br)COC(F)(F)F | OB(O)[CH]Br + [CH2]OC(F)(F)F | 83.0
fluoromethyl: FCC(Br)COC(F)(F)F | FC[CH]Br + [CH2]OC(F)(F)F | 89.2
trifluoromethyl: FC(F)(F)OCC(Br)C(F)(F)F | [CH2]OC(F)(F)F + FC(F)(F)[CH]Br | 87.9
trifluoromethoxy: FC(F)(F)OCC(Br)OC(F)(F)F | [CH2]OC(F)(F)F + FC(F)(F)O[CH]Br | 90.2
methylsulfonyl: CS(=O)(=O)C(Br)COC(F)(F)F | CS(=O)(=O)[CH]Br + [CH2]OC(F)(F)F | 87.7
H: FC(F)(F)OCCBr | [CH2]OC(F)(F)F + [CH2]Br | 89.5

Proton affinity:

substituent: molecule | product | proton affinity (kcal/mol)
tert-butyl: CC(C)(C)c1cccnc1C(=O)O | CC(C)(C)c1ccc[nH+]c1C(=O)O | 221.7
ethynyl: C#Cc1cccnc1C(=O)O | C#Cc1ccc[nH+]c1C(=O)O | 218.4
carbamoyl: NC(=O)c1cccnc1C(=O)O | NC(=O)c1ccc[nH+]c1C(=O)O | 215.0
methylsulfonyl: CS(=O)(=O)c1cccnc1C(=O)O | CS(=O)(=O)c1ccc[nH+]c1C(=O)O | 211.2
mercapto: O=C(O)c1ncccc1S | O=C(O)c1[nH+]cccc1S | 215.9
methylthio: CSc1cccnc1C(=O)O | CSc1ccc[nH+]c1C(=O)O | 224.3
bromo: O=C(O)c1ncccc1Br | O=C(O)c1[nH+]cccc1Br | 215.9
hydroxymethyl: O=C(O)c1ncccc1CO | O=C(O)c1[nH+]cccc1CO | 218.8
cyano: N#Cc1cccnc1C(=O)O | N#Cc1ccc[nH+]c1C(=O)O | 208.9
trifluoromethyl: O=C(O)c1ncccc1C(F)(F)F | O=C(O)c1[nH+]cccc1C(F)(F)F | 212.1
methyl: Cc1cccnc1C(=O)O | Cc1ccc[nH+]c1C(=O)O | 220.6
cyclopropyl: O=C(O)c1ncccc1C1CC1 | O=C(O)c1[nH+]cccc1C1CC1 | 223.1
isopropyl: CC(C)c1cccnc1C(=O)O | CC(C)c1ccc[nH+]c1C(=O)O | 222.1
acetoxy: CC(=O)Oc1cccnc1C(=O)O | CC(=O)Oc1ccc[nH+]c1C(=O)O | 218.2
methoxycarbonyl: COC(=O)c1cccnc1C(=O)O | COC(=O)c1ccc[nH+]c1C(=O)O | 218.6
hydroxy: O=C(O)c1ncccc1O | O=C(O)c1[nH+]cccc1O | 214.5
dimethylamino: CN(C)c1cccnc1C(=O)O | CN(C)c1ccc[nH+]c1C(=O)O | 227.1
carboxy: O=C(O)c1cccnc1C(=O)O | O=C(O)c1ccc[nH+]c1C(=O)O | 212.9
formyl: O=Cc1cccnc1C(=O)O | O=Cc1ccc[nH+]c1C(=O)O | 212.4
H: O=C(O)c1ccccn1 | O=C(O)c1cccc[nH+]1 | 218.2